## Calculated isomers (gas phase, 298.15 K)

### C9H9NO4 (±3 kJ/mol)

| isomer | enthalpy above the lowest of these (kJ/mol) |
| --- | --- |
| O=C(N[C@H](O)C(=O)O)c1ccccc1 | 0 |
| COC(=O)N(C(=O)O)c1ccccc1 | 7 |
| Nc1cccc(C(=O)OCC(=O)O)c1 | 19 |
| O=CN[C@H](Oc1ccccc1)C(=O)O | 75 |
| O=C(Cc1ccccc1)OC[N+](=O)[O-] | 347 |
| COc1cccc(C(=O)C[N+](=O)[O-])c1 | 418 |
| O=[N+]([O-])/C=C(\O)COc1ccccc1 | 430 |
| O=[N+]([O-])c1ccc([C@H]2COCO2)cc1 | 435 |

### C12H17N3O (±3 kJ/mol)

| isomer | enthalpy above the lowest of these (kJ/mol) |
| --- | --- |
| O=C(Nc1ccccn1)NC1CCCCC1 | 0 |
| CC(=O)N[C@H]1CCCCNc2ncccc21 | 81 |
| NC(=O)N1CCN(Cc2ccccc2)CC1 | 83 |
| O=C(N[C@]12CC[C@H]1CCCN2)c1cc[nH]c1 | 152 |
| NC(=O)c1cncc(CCCC2CNC2)c1 | 174 |
| CNc1cccc(/N=N/C2CCOCC2)c1 | 280 |

### C5H10ClNO2 (±1.7 kJ/mol)

| isomer | enthalpy above the lowest of these (kJ/mol) |
| --- | --- |
| N[C@H](CCCl)CC(=O)O | 0 |
| CC(=O)O[C@H](N)CCCl | 5 |
| CC(=O)NC[C@H](O)CCl | 9 |
| CC(=O)CC[C@](N)(O)Cl | 17 |
| CC(=O)O[C@H](Cl)CCN | 36 |
| CN(CO)C(=O)CCCl | 51 |
| CN(CCl)C(=O)CCO | 54 |
| N[C@H](O)CC(=O)CCCl | 55 |
| NCC(=O)C[C@H](O)CCl | 76 |
| NC[C@H](O)C(=O)CCCl | 76 |
| NCCC(=O)[C@H](O)CCl | 85 |
| COC/C(CCCl)=N/O | 268 |

### C17H25ClN2OS2 (±1.4 kJ/mol)

| isomer | enthalpy above the lowest of these (kJ/mol) |
| --- | --- |
| CO[C@H](C)S[C@@H]1[C@H](/C=N/c2cnc(C)c(Cl)c2)CCC[C@@H]1SC | 0 |
| CO[C@H](C)S[C@H]1[C@@H](/C=N/c2cnc(C)c(Cl)c2)CCC[C@H]1SC | 1 |
| CO[C@H](C)S[C@@H]1[C@H](SC)CCC[C@H]1/C=N/c1cnc(C)c(Cl)c1 | 7 |
| CO[C@H](C)S[C@H]1[C@@H](/C=N\c2cnc(C)c(Cl)c2)CCC[C@@H]1SC | 19 |

### C3H3N3O2 (±0.8 kJ/mol)

| isomer | enthalpy above the lowest of these (kJ/mol) |
| --- | --- |
| N#C[C@H]1N[C@@H]1[N+](=O)[O-] | 0 |
| N#C[C@H]1N[C@H]1[N+](=O)[O-] | 6 |

### C8H15NO2 (±2 kJ/mol)

| isomer | enthalpy above the lowest of these (kJ/mol) |
| --- | --- |
| CC(=O)O[C@H]1CCC[C@H](C)N1 | 0 |
| CCN1CC[C@H](OC(C)=O)C1 | 70 |
| C=C(C)[C@H](CN)CC(=O)OC | 108 |
| COC(=O)[C@H]1N[C@@H]1C(C)(C)C | 125 |
| C1CC[C@H]2CNCO[C@H]2OC1 | 137 |
| N=C(CC1CCC1)OCCO | 187 |

### C11H10OS (±2 kJ/mol)

| isomer | enthalpy above the lowest of these (kJ/mol) |
| --- | --- |
| Cc1ccc(-c2ccc(S)o2)cc1 | 0 |
| CSc1ccc(-c2ccccc2)o1 | 14 |
| Sc1ccc(Cc2ccccc2)o1 | 19 |
| C=CCc1ccc(-c2cccs2)o1 | 83 |

### C14H11FO2S (±3 kJ/mol)

| isomer | enthalpy above the lowest of these (kJ/mol) |
| --- | --- |
| O=C(/C=C(\O)c1ccc(F)cc1)Cc1cccs1 | 0 |
| O=C(Cc1ccc(F)cc1)C(=O)Cc1cccs1 | 26 |